Computed electron affinities of radicals (isolated molecules, 298.15 K, ±0.02 eV)

| radical | anion | electron affinity (eV) |
| --- | --- | --- |
| O=C([N]C[N+](=O)[O-])OCO | O=C([N-]C[N+](=O)[O-])OCO | 3.861 |
| O=C([N]Cc1ccccc1)OCC(F)(F)F | O=C([N-]Cc1ccccc1)OCC(F)(F)F | 3.221 |